## Computed conformers (isolated molecules, atoms numbered as in the SMILES, hydrogens last, machine-learned potential, ±0.004 eV)

### O=C1OC[C@H](B(O)O)[C@@H]1c1ccco1

| conformer | shape | ΔE (eV) |
| --- | --- | --- |
| 1 | C4-C5-B6-O7 50°; C5-B6-O7-H18 179°; C5-B6-O8-H19 7°; C5-C9-C10-C11 -94° | 0.000 |
| 2 | C4-C5-B6-O7 142°; C5-B6-O7-H18 180°; C5-B6-O8-H19 -7°; C5-C9-C10-C11 122° | 0.091 |
| 3 | C4-C5-B6-O7 3°; C5-B6-O7-H18 180°; C5-B6-O8-H19 179°; C5-C9-C10-C11 126° | 0.166 |

### C=C(C)[C@H]1CCC=C[C@H]1C(C)(C)C

| conformer | shape | ΔE (eV) |
| --- | --- | --- |
| 1 | C1-C2-C4-C5 -84°; C8-C9-C10-C11 -70° | 0.000 |
| 2 | C1-C2-C4-C5 110°; C8-C9-C10-C11 56° | 0.002 |
| 3 | C1-C2-C4-C5 147°; C8-C9-C10-C11 -50° | 0.099 |

### ClC1=C[C@H](Cc2ccccc2)C1

| conformer | shape | ΔE (eV) |
| --- | --- | --- |
| 1 | C3-C4-C5-C6 69°; C4-C5-C6-C7 -93° | 0.000 |
| 2 | C3-C4-C5-C6 -173°; C4-C5-C6-C7 -77° | 0.004 |
| 3 | C3-C4-C5-C6 -52°; C4-C5-C6-C7 -98° | 0.029 |